**(SiC)12 clusters by shape (machine-learned potential, ±0.4 kcal/mol), calculated**

shape	neighbours per atom	length × width × height (Å)	energy above the lowest of the shapes tried (kcal/mol)
stack of 3 rings of 8 atoms	3.3	4.6 × 4.6 × 3.9	178.8
hollow cage	3.0	5.1 × 5.0 × 5.0	0.0
stack of 4 rings of 6 atoms	3.5	5.7 × 4.0 × 3.5	144.6
stack of 2 rings of 12 atoms	3.0	6.7 × 6.7 × 2.1	212.6
block of 2 × 2 × 6 atoms	3.7	9.2 × 2.2 × 2.1	243.2
block of 2 × 3 × 4 atoms	3.8	5.7 × 4.1 × 2.2	213.3

Lowest (Å):
C (0.33, 0.20, 2.93); Si (0.06, -1.46, 2.24); Si (1.85, 0.09, 1.94); C (1.75, -1.71, 1.63); Si (-0.79, 1.35, 2.19); C (-1.43, -2.08, 1.52); Si (-2.44, -0.70, 0.88); C (-2.40, 0.97, 1.43); C (2.50, 1.31, 0.85); C (-0.37, 2.73, 1.08); Si (1.17, 2.41, 0.27); Si (1.74, -2.02, -0.10); Si (2.42, 0.73, -0.87); C (2.39, -0.95, -1.42); Si (-1.18, -2.38, -0.26); C (0.35, -2.71, -1.08); C (-2.51, -1.29, -0.84); Si (-1.75, 2.05, 0.11); C (-1.77, 1.73, -1.63); Si (-1.86, -0.07, -1.93); C (1.42, 2.10, -1.51); Si (-0.07, 1.49, -2.23); Si (0.78, -1.33, -2.18); C (-0.34, -0.18, -2.92)